**Calculated proton affinities (isolated molecules, 298.15 K, ±0.5 kcal/mol)**

**FC(F)(F)c1ccc(CCS)cc1**

ion formed: atom | proton affinity (kcal/mol)
FC(F)(F)c1ccc(CC[SH2+])cc1: S | 190.3

**FC(F)CCC1CO1**

FC(F)CCC1C[OH+]1: O | 194.8

**FC(F)CCS**

FC(F)CC[SH2+]: S | 188.3